**Bond lengths and angles, computed (gas phase, atoms numbered as in the SMILES, hydrogens last)**

C[C@H]1C[C@@](F)([Si](C)(C)C)C[C@@H]1SCNNC(=O)O:

| bond | length (Å) |
| --- | --- |
| C1-C2 | 1.518 |
| C2-C3 | 1.534 |
| C3-C4 | 1.520 |
| C4-F5 | 1.442 |
| C4-Si6 | 1.898 |
| Si6-C7 | 1.865 |
| Si6-C8 | 1.869 |
| Si6-C9 | 1.863 |
| C4-C10 | 1.520 |
| C10-C11 | 1.547 |
| C11-S12 | 1.817 |
| S12-C13 | 1.818 |
| C13-N14 | 1.453 |
| N14-N15 | 1.403 |
| N15-C16 | 1.354 |
| C16=O17 | 1.210 |
| C16-O18 | 1.351 |
| C11-C2 | 1.547 |

| angle | value (degrees) |
| --- | --- |
| C1-C2-C3 | 114.5 |
| C1-C2-C11 | 113.0 |
| C3-C2-C11 | 104.1 |
| C2-C3-C4 | 104.4 |
| C3-C4-F5 | 106.1 |
| C3-C4-Si6 | 118.6 |
| C3-C4-C10 | 103.0 |
| F5-C4-Si6 | 105.4 |
| F5-C4-C10 | 106.5 |
| Si6-C4-C10 | 116.3 |
| C4-Si6-C7 | 108.2 |
| C4-Si6-C8 | 108.6 |
| C4-Si6-C9 | 107.5 |
| C7-Si6-C8 | 110.4 |

C=C[C@H](S)C[C@H](C=C)C(C)(C)C:

| bond | length (Å) |
| --- | --- |
| C1=C2 | 1.332 |
| C2-C3 | 1.496 |
| C3-S4 | 1.831 |
| C3-C5 | 1.529 |
| C5-C6 | 1.530 |
| C6-C7 | 1.508 |
| C7=C8 | 1.333 |
| C6-C9 | 1.560 |
| C9-C10 | 1.530 |
| C9-C11 | 1.530 |
| C9-C12 | 1.527 |

| angle | value (degrees) |
| --- | --- |
| C1-C2-C3 | 123.9 |
| C2-C3-S4 | 106.1 |
| C2-C3-C5 | 112.0 |
| S4-C3-C5 | 110.8 |
| C3-C5-C6 | 113.0 |
| C5-C6-C7 | 112.7 |
| C5-C6-C9 | 112.8 |
| C7-C6-C9 | 111.6 |
| C6-C7-C8 | 126.9 |
| C6-C9-C10 | 109.6 |
| C6-C9-C11 | 109.8 |
| C6-C9-C12 | 111.3 |
| C10-C9-C11 | 107.7 |
| C10-C9-C12 | 108.9 |

C=C[C@H](S)C[C@@H](C=C)C(C)(C)C:

| bond | length (Å) |
| --- | --- |
| C1=C2 | 1.333 |
| C2-C3 | 1.498 |
| C3-S4 | 1.831 |
| C3-C5 | 1.524 |
| C5-C6 | 1.534 |
| C6-C7 | 1.501 |
| C7=C8 | 1.333 |
| C6-C9 | 1.554 |
| C9-C10 | 1.530 |
| C9-C11 | 1.529 |
| C9-C12 | 1.528 |

| angle | value (degrees) |
| --- | --- |
| C1-C2-C3 | 125.8 |
| C2-C3-S4 | 108.7 |
| C2-C3-C5 | 114.7 |
| S4-C3-C5 | 112.9 |
| C3-C5-C6 | 113.7 |
| C5-C6-C7 | 109.1 |
| C5-C6-C9 | 113.1 |
| C7-C6-C9 | 112.7 |
| C6-C7-C8 | 124.5 |
| C6-C9-C10 | 109.7 |
| C6-C9-C11 | 108.9 |
| C6-C9-C12 | 112.2 |
| C10-C9-C11 | 107.9 |
| C10-C9-C12 | 109.0 |

C[C@H]1CC[C@H](NN)[C@H]([C@@H](O)C(=O)Nc2ccccc2)[C@@H](N)C1:

| bond | length (Å) |
| --- | --- |
| C1-C2 | 1.526 |
| C2-C3 | 1.533 |
| C3-C4 | 1.531 |
| C4-C5 | 1.531 |
| C5-N6 | 1.471 |
| N6-N7 | 1.433 |
| C5-C8 | 1.546 |
| C8-C9 | 1.545 |
| C9-O10 | 1.414 |
| C9-C11 | 1.526 |
| C11=O12 | 1.221 |
| C11-N13 | 1.357 |
| N13-C14 | 1.402 |
| C14:C15 | 1.396 |
| C15:C16 | 1.392 |
| C16:C17 | 1.389 |
| C17:C18 | 1.391 |
| C18:C19 | 1.386 |
| C8-C20 | 1.542 |
| C20-N21 | 1.472 |
| C20-C22 | 1.533 |
| C22-C2 | 1.531 |
| C19:C14 | 1.397 |

| angle | value (degrees) |
| --- | --- |
| C1-C2-C3 | 108.4 |
| C1-C2-C22 | 109.3 |
| C3-C2-C22 | 111.4 |
| C2-C3-C4 | 118.5 |
| C3-C4-C5 | 115.4 |
| C4-C5-N6 | 113.2 |
| C4-C5-C8 | 114.1 |
| N6-C5-C8 | 112.0 |
| C5-N6-N7 | 112.2 |
| C5-C8-C9 | 114.7 |
| C5-C8-C20 | 109.4 |
| C9-C8-C20 | 115.4 |
| C8-C9-O10 | 111.1 |
| C8-C9-C11 | 112.1 |

Cl[C@@H]1CC[C@H](c2ccccc2)CC1:

| bond | length (Å) |
| --- | --- |
| Cl1-C2 | 1.807 |
| C2-C3 | 1.520 |
| C3-C4 | 1.524 |
| C4-C5 | 1.532 |
| C5-C6 | 1.507 |
| C6:C7 | 1.397 |
| C7:C8 | 1.389 |
| C8:C9 | 1.392 |
| C9:C10 | 1.389 |
| C10:C11 | 1.392 |
| C5-C12 | 1.532 |
| C12-C13 | 1.524 |
| C13-C2 | 1.520 |
| C11:C6 | 1.394 |

| angle | value (degrees) |
| --- | --- |
| Cl1-C2-C3 | 109.7 |
| Cl1-C2-C13 | 109.7 |
| C3-C2-C13 | 111.8 |
| C2-C3-C4 | 112.3 |
| C3-C4-C5 | 111.4 |
| C4-C5-C6 | 111.9 |
| C4-C5-C12 | 110.0 |
| C6-C5-C12 | 111.9 |
| C5-C6-C7 | 121.0 |
| C5-C6-C11 | 120.7 |
| C7-C6-C11 | 118.4 |
| C6-C7-C8 | 120.8 |
| C7-C8-C9 | 120.2 |
| C8-C9-C10 | 119.5 |